Molecules relaxed and distorted: calculated positions (Å); atoms in the order of the SMILES, hydrogens last

**O=C/N=C\C=C\c1ccc(Cl)cc1**

Relaxed:
atom  x (Å)  y (Å)  z (Å)
O1    -0.80  -1.08  -4.18
C2    0.34   -1.48  -4.08
N3    1.44   -0.69  -3.77
C4    1.55   -0.11  -2.63
C5    0.64   -0.21  -1.51
C6    0.91   0.43   -0.36
C7    0.10   0.43   0.86
C8    0.59   1.07   2.00
C9    -0.13  1.09   3.18
C10   -1.36  0.46   3.23
Cl11  -2.27  0.47   4.70
C12   -1.88  -0.19  2.11
C13   -1.15  -0.20  0.93
H14   0.62   -2.52  -4.31
H15   2.42   0.53   -2.49
H16   -0.25  -0.81  -1.63
H17   1.83   1.01   -0.31
H18   1.56   1.56   1.95
H19   0.26   1.59   4.06
H20   -2.84  -0.67  2.17
H21   -1.56  -0.70  0.07

8.29 eV higher:
atom  x (Å)  y (Å)  z (Å)
O1    -0.74  -1.11  -4.10
C2    0.39   -1.38  -3.97
N3    1.42   -0.67  -3.74
C4    1.46   -0.10  -2.54
C5    0.80   -0.22  -1.59
C6    0.92   0.39   -0.48
C7    0.16   0.46   0.83
C8    0.56   1.09   2.08
C9    -0.01  1.09   3.04
C10   -1.40  0.43   3.24
Cl11  -2.24  0.46   4.75
C12   -1.85  -0.08  2.23
C13   -1.04  -0.31  0.93
H14   0.63   -2.45  -4.30
H15   2.34   0.62   -2.47
H16   -0.23  -0.89  -1.42
H17   1.77   1.10   -0.20
H18   1.50   1.63   1.95
H19   0.24   1.64   3.91
H20   -2.96  -0.53  2.21
H21   -1.54  -0.75  0.08

**COC[C@@H]1COC(=O)[C@@H]1N(C)C**

0.55 eV higher:
atom  x (Å)  y (Å)  z (Å)
C1    1.59   2.23   2.51
O2    1.41   0.90   2.09
C3    0.65   0.81   0.88
C4    0.57   -0.66  0.52
C5    1.96   -1.15  0.13
O6    2.16   -0.80  -1.20
C7    0.92   -0.54  -1.80
O8    0.85   -0.14  -2.97
C9    -0.18  -0.90  -0.79
N10   -1.42  -0.14  -0.96
C11   -2.32  -0.49  0.07
C12   -2.03  -0.35  -2.22
H13   2.07   2.85   1.73
H14   0.65   2.69   2.66
H15   2.18   2.23   3.39
H16   1.14   1.41   0.10
H17   -0.34  1.29   1.08
H18   0.14   -1.21  1.35
H19   2.04   -2.29  0.21
H20   2.71   -0.72  0.71
H21   -0.38  -1.97  -0.89
H22   -3.25  0.11   -0.06
H23   -1.96  -0.30  1.05
H24   -2.59  -1.54  0.08
H25   -2.28  -1.46  -2.38
H26   -1.34  -0.03  -3.07
H27   -2.89  0.24   -2.27

Relaxed:
atom  x (Å)  y (Å)  z (Å)
C1    1.57   2.25   2.49
O2    1.41   0.91   2.08
C3    0.65   0.81   0.90
C4    0.57   -0.66  0.52
C5    1.95   -1.19  0.15
O6    2.14   -0.79  -1.22
C7    0.94   -0.54  -1.81
O8    0.86   -0.15  -2.93
C9    -0.17  -0.87  -0.80
N10   -1.39  -0.11  -0.95
C11   -2.33  -0.49  0.09
C12   -2.02  -0.36  -2.25
H13   2.09   2.83   1.73
H14   0.60   2.71   2.70
H15   2.16   2.24   3.40
H16   1.12   1.39   0.09
H17   -0.35  1.23   1.05
H18   0.15   -1.22  1.35
H19   2.00   -2.27  0.21
H20   2.75   -0.74  0.73
H21   -0.35  -1.96  -0.91
H22   -3.25  0.08   -0.04
H23   -1.93  -0.27  1.08
H24   -2.58  -1.56  0.05
H25   -2.28  -1.42  -2.38
H26   -1.36  -0.06  -3.05
H27   -2.94  0.23   -2.30